Computed enthalpies of isomers of C6H8O2 (gas phase, 298.15 K, machine-learned potential, ±0.4 kcal/mol):

isomer: enthalpy above the lowest of these (kcal/mol)
C#CCC[C@@H](O)C=O: 25.7
CO/C=C/C=C/C=O: 14.6
O=C=C/C=C\CCO: 13.0
O=CC(=O)C1CCC1: 10.0
CC(=O)/C=C/C=C/O: 0.0